Deprotonation enthalpies, calculated (isolated molecules, 298.15 K, machine-learned potential, ±0.02 eV)

**C#CCc1cc(-c2ccc(Cl)cc2)[nH]n1**

ion formed: atom | deprotonation enthalpy (eV)
C#CCc1cc(-c2ccc(Cl)cc2)[n-]n1: N | 14.729
[C-]#CCc1cc(-c2ccc(Cl)cc2)[nH]n1: C | 16.260

**CC#CCS**

CC#CC[S-]: S | 15.253

**OCC(Cl)c1ccc(Cl)cc1**

[O-]CC(Cl)c1ccc(Cl)cc1: O | 15.601

**O=C1CC(Cc2ccccc2)CO1**

O=C1[CH-]C(Cc2ccccc2)CO1: C | 15.816

**O=C(OC[N+](=O)[O-])C(O)O**

O=C(O[CH-][N+](=O)[O-])C(O)O: C | 14.579
O=C(OC[N+](=O)[O-])C([O-])O: O | 14.901
O=C(OC[N+](=O)[O-])[C-](O)O: C | 15.489

**CC(=O)OCC(C)C[N+](=O)[O-]**

CC(=O)OCC(C)[CH-][N+](=O)[O-]: C | 15.205
[CH2-]C(=O)OCC(C)C[N+](=O)[O-]: C | 15.656

**N#CCC1CCN1**

N#C[CH-]C1CCN1: C | 15.910
N#CCC1CC[N-]1: N | 16.495